**Computed geometry (gas phase, Å, at the energy minimum)**

16
C7H7ClO
H -1.3158 -1.2905 -2.1909
C -0.0058 1.8728 0.0596
C 0.0302 -0.5422 0.0030
C 1.6625 0.6841 1.3083
H -0.4603 2.7999 -0.2585
H -1.3908 0.6765 -1.0518
H -1.7332 -2.8416 -1.4297
C 1.1378 -0.5162 0.8613
C -1.5326 -1.7919 -1.2465
Cl 1.8505 -2.0041 1.3658
H 2.5161 0.6653 1.9696
C 1.0909 1.8879 0.9067
H 1.5027 2.8224 1.2572
H -2.4033 -1.3296 -0.7790
C -0.5368 0.6670 -0.3929
O -0.4120 -1.7600 -0.3823
SMILES: COc1ccccc1Cl